Calculated heats of reaction (isolated molecules, 298.15 K, ±0.4 to 1.2 kcal/mol)

reaction                                                                                                             type                                                 reaction enthalpy (kcal/mol)  ΔG (kcal/mol)
CSC(N)NC(=O)c1ccccc1 + C → CSC(N)NC=O + Cc1ccccc1                                                                    exchange of groups with methane                      9.1                           5.9
CSC(N)NC(=O)c1ccccc1 + ClCl → NC(NC(=O)c1ccccc1)SCCl + Cl                                                            chlorination of a saturated carbon                   -28.3                         -27.0
CSC(N)NC(=O)c1ccccc1 + ClCl → CSC(N)NC(=O)c1ccc(Cl)cc1 + Cl                                                          chlorination of the aromatic ring                    -29.1                         -28.4
CSC(N)NC(=O)c1ccccc1 + ClCl → CSC(N)NC(=O)c1cccc(Cl)c1 + Cl                                                          chlorination of the aromatic ring                    -28.8                         -28.1
CSC(N)NC(=O)c1ccccc1 + OO → CS(=O)C(N)NC(=O)c1ccccc1 + O                                                             oxidation of the sulfur atom with hydrogen peroxide  -53.8                         -51.6
CSC(N)NC(=O)c1ccccc1 + O[N+](=O)[O-] → CSC(N)NC(=O)c1ccc([N+](=O)[O-])cc1 + O                                        nitration of the aromatic ring with nitric acid      -29.3                         -27.9
CSC(N)NC(=O)c1ccccc1 + ClCl → CSC(N)(Cl)NC(=O)c1ccccc1 + Cl                                                          chlorination of a saturated carbon                   -31.8                         -30.4
CSC(N)NC(=O)c1ccccc1 + O → CSC(N)N + O=C(O)c1ccccc1                                                                  hydrolysis of the C(=O)-N bond                       3.3                           1.9
O=NOCc1cccs1 + O[N+](=O)[O-] → O=NOCc1sccc1[N+](=O)[O-] + O                                                          nitration of the aromatic ring with nitric acid      -29.1                         -27.3
O=NOCc1cccs1 + ClCl → O=NOCc1ccc(Cl)s1 + Cl                                                                          chlorination of the aromatic ring                    -25.1                         -24.7
O=NOCc1cccs1 + ClCl → O=NOC(Cl)c1cccs1 + Cl                                                                          chlorination of a saturated carbon                   -28.9                         -28.4
O=NOCc1cccs1 + O → OCc1cccs1 + O=NO                                                                                  hydrolysis of the nitrite                            4.7                           3.4
O=NOCc1cccs1 + O[N+](=O)[O-] → O=NOCc1cc([N+](=O)[O-])cs1 + O                                                        nitration of the aromatic ring with nitric acid      -28.2                         -26.8
O=NOCc1cccs1 + ClCl → O=NOCc1sccc1Cl + Cl                                                                            chlorination of the aromatic ring                    -27.9                         -27.3
O=NOCc1cccs1 + C → CON=O + Cc1cccs1                                                                                  exchange of groups with methane                      3.7                           0.7
C#Cc1nc(Cc2ccccc2)co1 + O[N+](=O)[O-] → C#Cc1nc(Cc2ccccc2)c([N+](=O)[O-])o1 + O                                      nitration of the aromatic ring with nitric acid      -22.9                         -21.1
C#Cc1nc(Cc2ccccc2)co1 + [H][H] → C=Cc1nc(Cc2ccccc2)co1                                                               hydrogenation of the C#C bond to C=C                 -46.7                         -37.8
C#Cc1nc(Cc2ccccc2)co1 + C → C#Cc1nc(C)co1 + Cc1ccccc1                                                                exchange of groups with methane                      2.7                           -0.5
C#Cc1nc(Cc2ccccc2)co1 + ClCl → C#Cc1nc(Cc2ccccc2)c(Cl)o1 + Cl                                                        chlorination of the aromatic ring                    -25.1                         -24.4
C#Cc1nc(Cc2ccccc2)co1 + ClCl → C#Cc1nc(Cc2ccccc2Cl)co1 + Cl                                                          chlorination of the aromatic ring                    -29.5                         -28.6
C#Cc1nc(Cc2ccccc2)co1 + ClCl → C#Cc1nc(C(Cl)c2ccccc2)co1 + Cl                                                        chlorination of a saturated carbon                   -27.0                         -26.3
C#Cc1nc(Cc2ccccc2)co1 + C → C#C + Cc1nc(Cc2ccccc2)co1                                                                exchange of groups with methane                      1.5                           0.9
C#Cc1nc(Cc2ccccc2)co1 + O[N+](=O)[O-] → C#Cc1nc(Cc2ccc([N+](=O)[O-])cc2)co1 + O                                      nitration of the aromatic ring with nitric acid      -30.2                         -28.5
COCNS(=O)(=O)c1cccc(C#N)c1 + ClCl → COCNS(=O)(=O)c1cc(Cl)cc(C#N)c1 + Cl                                              chlorination of the aromatic ring                    -27.1                         -26.7
COCNS(=O)(=O)c1cccc(C#N)c1 + C → C#N + COCNS(=O)(=O)c1cccc(C)c1                                                      exchange of groups with methane                      6.9                           5.8
COCNS(=O)(=O)c1cccc(C#N)c1 + ClCl → COCNS(=O)(=O)c1cccc(C#N)c1Cl + Cl                                                chlorination of the aromatic ring                    -24.6                         -24.0
COCNS(=O)(=O)c1cccc(C#N)c1 + O[N+](=O)[O-] → COCNS(=O)(=O)c1cccc(C#N)c1[N+](=O)[O-] + O                              nitration of the aromatic ring with nitric acid      -20.7                         -18.6
COCNS(=O)(=O)c1cccc(C#N)c1 + ClCl → COC(Cl)NS(=O)(=O)c1cccc(C#N)c1 + Cl                                              chlorination of a saturated carbon                   -31.0                         -30.1
COCNS(=O)(=O)c1cccc(C#N)c1 + O[N+](=O)[O-] → COCNS(=O)(=O)c1cc(C#N)cc([N+](=O)[O-])c1 + O                            nitration of the aromatic ring with nitric acid      -26.3                         -25.0
COCNS(=O)(=O)c1cccc(C#N)c1 + O → COCNS(=O)(=O)c1cccc(C(N)=O)c1                                                       addition of water to the C≡N bond                    -18.5                         -7.2
COCNS(=O)(=O)c1cccc(C#N)c1 + ClCl → N#Cc1cccc(S(=O)(=O)NCOCCl)c1 + Cl                                                chlorination of a saturated carbon                   -30.6                         -29.7
CCCOC(=O)c1cccc(C=O)c1 + [H][H] → CCCOC(=O)c1cccc(CO)c1                                                              hydrogenation of the C=O bond                        -14.1                         -5.8
CCCOC(=O)c1cccc(C=O)c1 + O → CCCO + O=Cc1cccc(C(=O)O)c1                                                              hydrolysis of the C(=O)-O bond                       5.3                           3.6
CCCOC(=O)c1cccc(C=O)c1 + C → CC + CCOC(=O)c1cccc(C=O)c1                                                              exchange of groups with methane                      2.7                           1.7
CCCOC(=O)c1cccc(C=O)c1 + ClCl → O=Cc1cccc(C(=O)OCCCCl)c1 + Cl                                                        chlorination of a saturated carbon                   -28.7                         -27.5
CCCOC(=O)c1cccc(C=O)c1 + ClCl → CC(Cl)COC(=O)c1cccc(C=O)c1 + Cl                                                      chlorination of a saturated carbon                   -30.3                         -29.1
CCCOC(=O)c1cccc(C=O)c1 + O[N+](=O)[O-] → CCCOC(=O)c1cccc(C=O)c1[N+](=O)[O-] + O                                      nitration of the aromatic ring with nitric acid      -20.8                         -19.1
CCCOC(=O)c1cccc(C=O)c1 + ClCl → CCCOC(=O)c1cc(Cl)cc(C=O)c1 + Cl                                                      chlorination of the aromatic ring                    -28.3                         -27.8
CCCOC(=O)c1cccc(C=O)c1 + CO → CCCOC(=O)c1cccc(C(O)OC)c1                                                              addition of methanol to the carbonyl group           -8.4                          4.4
CC(C)(C)c1c(N=Nc2cnccn2)nnnc1S(N)(=O)=O + ClCl → CC(C)(CCl)c1c(N=Nc2cnccn2)nnnc1S(N)(=O)=O + Cl                      chlorination of a saturated carbon                   -29.5                         -28.4
CC(C)(C)c1c(N=Nc2cnccn2)nnnc1S(N)(=O)=O + O[N+](=O)[O-] → CC(C)(C)c1c(N=Nc2cncc([N+](=O)[O-])n2)nnnc1S(N)(=O)=O + O  nitration of the aromatic ring with nitric acid      -25.0                         -23.1
CC(C)(C)c1c(N=Nc2cnccn2)nnnc1S(N)(=O)=O + O[N+](=O)[O-] → CC(C)(C)c1c(N=Nc2nccnc2[N+](=O)[O-])nnnc1S(N)(=O)=O + O    nitration of the aromatic ring with nitric acid      -21.4                         -19.8
CC(C)(C)c1c(N=Nc2cnccn2)nnnc1S(N)(=O)=O + C → CC(C)C + Cc1c(N=Nc2cnccn2)nnnc1S(N)(=O)=O                              exchange of groups with methane                      -5.0                          -8.6
CC(C)(C)c1c(N=Nc2cnccn2)nnnc1S(N)(=O)=O + ClCl → CC(C)(C)c1c(N=Nc2cnc(Cl)cn2)nnnc1S(N)(=O)=O + Cl                    chlorination of the aromatic ring                    -28.9                         -28.3
CC(C)(C)c1c(N=Nc2cnccn2)nnnc1S(N)(=O)=O + ClCl → CC(C)(C)c1c(N=Nc2cncc(Cl)n2)nnnc1S(N)(=O)=O + Cl                    chlorination of the aromatic ring                    -28.9                         -28.3
CSCC(O)CC(=O)OO + CSC → CSCC(O)CC(=O)O + CS(C)=O                                                                     oxidation of dimethyl sulfide by the hydroperoxide   -48.4                         -48.1
CSCC(O)CC(=O)OO → CSCC=CC(=O)OO + O                                                                                  loss of water                                        11.9                          0.2
CSCC(O)CC(=O)OO → CSCC(=O)CC(=O)OO + [H][H]                                                                          loss of hydrogen from the alcohol                    17.7                          8.7
CSCC(O)CC(=O)OO → CSC=CCC(=O)OO + O                                                                                  loss of water                                        12.7                          0.8
CSCC(O)CC(=O)OO + ClCl → O=C(CC(O)CSCCl)OO + Cl                                                                      chlorination of a saturated carbon                   -27.1                         -25.9
CSCC(O)CC(=O)OO + OO → CS(=O)CC(O)CC(=O)OO + O                                                                       oxidation of the sulfur atom with hydrogen peroxide  -53.6                         -51.4
CSCC(O)CC(=O)OO + [H][H] → CSCC(O)CC(=O)O + O                                                                        reduction of the hydroperoxide with hydrogen         -78.9                         -81.2
CSCC(O)CC(=O)OO + C → CCSC + O=C(CCO)OO                                                                              exchange of groups with methane                      7.2                           4.8
O=C(O)CNC(=O)c1cccc([N+](=O)[O-])c1 → CNC(=O)c1cccc([N+](=O)[O-])c1 + O=C=O                                          loss of carbon dioxide                               -5.9                          -17.2
O=C(O)CNC(=O)c1cccc([N+](=O)[O-])c1 + O → NCC(=O)O + O=C(O)c1cccc([N+](=O)[O-])c1                                    hydrolysis of the C(=O)-N bond                       5.5                           3.5
O=C(O)CNC(=O)c1cccc([N+](=O)[O-])c1 + CO → COC(=O)CNC(=O)c1cccc([N+](=O)[O-])c1 + O                                  esterification with methanol                         -5.4                          -4.0
O=C(O)CNC(=O)c1cccc([N+](=O)[O-])c1 + ClCl → O=C(O)CNC(=O)c1cc(Cl)cc([N+](=O)[O-])c1 + Cl                            chlorination of the aromatic ring                    -27.5                         -26.9
O=C(O)CNC(=O)c1cccc([N+](=O)[O-])c1 + ClCl → O=C(O)CNC(=O)c1cccc([N+](=O)[O-])c1Cl + Cl                              chlorination of the aromatic ring                    -19.0                         -18.2
O=C(O)CNC(=O)c1cccc([N+](=O)[O-])c1 + O[N+](=O)[O-] → O=C(O)CNC(=O)c1cc([N+](=O)[O-])cc([N+](=O)[O-])c1 + O          nitration of the aromatic ring with nitric acid      -26.4                         -24.8
O=C(O)CNC(=O)c1cccc([N+](=O)[O-])c1 + C → CC(=O)O + CNC(=O)c1cccc([N+](=O)[O-])c1                                    exchange of groups with methane                      3.2                           -0.2
O=C(O)CNC(=O)c1cccc([N+](=O)[O-])c1 + 3 [H][H] → Nc1cccc(C(=O)NCC(=O)O)c1 + 2 O                                      reduction of the nitro group with hydrogen           -110.6                        -107.5
COCC=CCOC(C)=O + O → CC(=O)O + COCC=CCO                                                                              hydrolysis of the C(=O)-O bond                       3.9                           2.2
COCC=CCOC(C)=O + Br → COCC(Br)CCOC(C)=O                                                                              addition of hydrogen bromide to the C=C bond         -19.3                         -8.2
COCC=CCOC(C)=O + Cl → COCC(Cl)CCOC(C)=O                                                                              addition of hydrogen chloride to the C=C bond        -16.5                         -5.6
COCC=CCOC(C)=O + [H][H] → COCCCCOC(C)=O                                                                              hydrogenation of the C=C bond                        -30.6                         -21.9
COCC=CCOC(C)=O + C → CC=CCOC + COC(C)=O                                                                              exchange of groups with methane                      3.9                           1.4
COCC=CCOC(C)=O + O → COCCC(O)COC(C)=O                                                                                addition of water to the C=C bond                    -13.2                         -1.1
COCC=CCOC(C)=O + O → COCC(O)CCOC(C)=O                                                                                addition of water to the C=C bond                    -12.9                         -1.5
COCC=CCOC(C)=O + Cl → COCCC(Cl)COC(C)=O                                                                              addition of hydrogen chloride to the C=C bond        -17.3                         -6.2
CSSCC#N + O → CSSCC(N)=O                                                                                             addition of water to the C≡N bond                    -19.5                         -8.3
CSSCC#N + C → CC#N + CSSC                                                                                            exchange of groups with methane                      -0.1                          -1.1
CSSCC#N + C → C#N + CCSSC                                                                                            exchange of groups with methane                      6.7                           6.2
CSSCC#N + ClCl → CSSC(Cl)C#N + Cl                                                                                    chlorination of a saturated carbon                   -22.1                         -21.4
CSSCC#N + [H][H] → CS + N#CCS                                                                                        cleavage of the disulfide with hydrogen              -3.2                          -6.7
CSSCC#N + ClCl → N#CCSSCCl + Cl                                                                                      chlorination of a saturated carbon                   -25.7                         -25.0
CSN1CCN(Cc2ccccc2)CC1 + ClCl → CSN1CCN(Cc2ccc(Cl)cc2)CC1 + Cl                                                        chlorination of the aromatic ring                    -30.7                         -29.6
CSN1CCN(Cc2ccccc2)CC1 + ClCl → CSN1CCN(Cc2ccccc2)C(Cl)C1 + Cl                                                        chlorination of a saturated carbon                   -36.0                         -34.9
CSN1CCN(Cc2ccccc2)CC1 + ClCl → ClCSN1CCN(Cc2ccccc2)CC1 + Cl                                                          chlorination of a saturated carbon                   -27.9                         -26.8
CSN1CCN(Cc2ccccc2)CC1 + ClCl → CSN1CCN(Cc2cccc(Cl)c2)CC1 + Cl                                                        chlorination of the aromatic ring                    -29.6                         -28.8
CSN1CCN(Cc2ccccc2)CC1 + O[N+](=O)[O-] → CSN1CCN(Cc2ccccc2[N+](=O)[O-])CC1 + O                                        nitration of the aromatic ring with nitric acid      -30.4                         -28.0
CSN1CCN(Cc2ccccc2)CC1 + C → CSN1CCN(C)CC1 + Cc1ccccc1                                                                exchange of groups with methane                      4.4                           1.2
CSN1CCN(Cc2ccccc2)CC1 + O[N+](=O)[O-] → CSN1CCN(Cc2ccc([N+](=O)[O-])cc2)CC1 + O                                      nitration of the aromatic ring with nitric acid      -30.9                         -29.3
O=C(C=C(O)C1CO1)CCl + ClCl → O=C(C=C(O)C1(Cl)CO1)CCl + Cl                                                            chlorination of a saturated carbon                   -27.4                         -26.5
O=C(C=C(O)C1CO1)CCl + C → C=C(O)C1CO1 + CC(=O)CCl                                                                    exchange of groups with methane                      13.6                          10.8
O=C(C=C(O)C1CO1)CCl + O → O=C(CCl)CC(O)(O)C1CO1                                                                      addition of water to the C=C bond                    -6.4                          5.0
O=C(C=C(O)C1CO1)CCl + [H][H] → OC(=CC(O)CCl)C1CO1                                                                    hydrogenation of the C=O bond                        -9.0                          -0.2
O=C(C=C(O)C1CO1)CCl + C=CC=C → O=C(CCl)C1CC=CCC1(O)C1CO1                                                             Diels-Alder reaction with 1,3-butadiene              -28.7                         -13.6
O=C(C=C(O)C1CO1)CCl + Cl → O=C(CCl)CC(O)(Cl)C1CO1                                                                    addition of hydrogen chloride to the C=C bond        -3.7                          7.1
O=C(C=C(O)C1CO1)CCl + O → O=C(C=C(O)C1CO1)CO + Cl                                                                    exchange of chlorine for hydroxyl                    1.7                           2.5
O=C(C=C(O)C1CO1)CCl + CO → COC(O)(C=C(O)C1CO1)CCl                                                                    addition of methanol to the carbonyl group           -2.7                          10.6